## Calculated electron affinities of radicals (isolated molecules, 298.15 K, ±1.9 kJ/mol)

radical	anion	electron affinity (kJ/mol)
[CH2]S(=O)C1(C)OCCO1	[CH2-]S(=O)C1(C)OCCO1	175
[C]#CC(=C)C1CO1	[C-]#CC(=C)C1CO1	316
C=C(B([O])O)C1CO1	C=C(B([O-])O)C1CO1	328